Interaction energies (calculated, isolated molecules, molecules kept rigid in the shapes that they have in contact, zero with the same shapes far apart, machine-learned potential, ±0.4 kJ/mol)

**C[C@@H]1COCO1 and ammonia (N), O···N**

distance (Å): energy (kJ/mol)
- 2.71: -5.3
- 2.91: -14.3
- 3.11: -16.3
- 3.31: -15.3
- 3.51: -13.2
- 3.81: -10.0
- 4.11: -7.3
- 4.61: -4.3
- 5.11: -2.6
- 6.11: -1.1
- 7.11: -0.6
- 9.11: -0.2

**O=C1OC[C@@H]1F and fluoroform (FC(F)F), C···F**

- 2.50: -7.8
- 2.70: -16.7
- 2.90: -18.6
- 3.10: -17.6
- 3.30: -15.4
- 3.60: -12.0
- 3.90: -9.2
- 4.40: -5.9
- 4.90: -3.9
- 5.90: -1.9
- 6.90: -1.0
- 8.90: -0.4

**CO[C@@H]1CN1 and toluene (Cc1ccccc1), H···C**

- 2.20: -10.5
- 2.40: -18.6
- 2.60: -20.5
- 2.80: -19.5
- 3.00: -17.3
- 3.30: -13.6
- 3.60: -10.4
- 4.10: -6.6
- 4.60: -4.2
- 5.60: -1.9
- 6.60: -1.0
- 8.60: -0.3

**NCCO[SiH2]O and acetamide (CC(N)=O), O···H**

- 1.52: -27.1
- 1.72: -54.5
- 1.92: -60.6
- 2.12: -57.3
- 2.32: -50.5
- 2.62: -39.6
- 2.92: -30.3
- 3.42: -19.6
- 3.92: -13.1
- 4.92: -6.6
- 5.92: -3.8
- 7.92: -1.6